Calculated electron affinities of radicals (isolated molecules, 298.15 K, ±2 kJ/mol)

radical,anion,electron affinity (kJ/mol)
[NH]C(=O)c1ccc(-c2ccccc2)cc1C(N)=O,[NH-]C(=O)c1ccc(-c2ccccc2)cc1C(N)=O,360
[NH]C(=O)c1cc(-c2ccccc2)ccc1C(N)=O,[NH-]C(=O)c1cc(-c2ccccc2)ccc1C(N)=O,362
C[Si](C)(C)c1cc(C([NH])=O)ccc1C(=O)O,C[Si](C)(C)c1cc(C([NH-])=O)ccc1C(=O)O,323
C[Si](C)(C)c1cc(C(N)=O)ccc1C([O])=O,C[Si](C)(C)c1cc(C(N)=O)ccc1C(=O)[O-],403
COC1=C(NO)[N]C=N1,COc1nc[n-]c1NO,192
COc1nc[nH]c1[N]O,COc1nc[nH]c1[N-]O,73
COc1nc[nH]c1N[O],COc1nc[nH]c1N[O-],100
Cc1ccc(CC[O])cc1,Cc1ccc(CC[O-])cc1,196
COC[N]CC#N,COC[N-]CC#N,194
COCN[CH]C#N,COCN[CH-]C#N,113
[CH2]C(=O)CC(=O)C=CC(O)S(C)(=O)=O,[CH2-]C(=O)CC(=O)C=CC(O)S(C)(=O)=O,271
CC(=O)[CH]C(=O)C=CC(O)S(C)(=O)=O,CC(=O)[CH-]C(=O)C=CC(O)S(C)(=O)=O,317
CC(=O)CC(=O)C=C[C](O)S(C)(=O)=O,CC(=O)CC(=O)C=C[C-](O)S(C)(=O)=O,285
[CH2]S(=O)(=O)C(O)C=CC(=O)CC(C)=O,[CH2-]S(=O)(=O)C(O)C=CC(=O)CC(C)=O,278
CC(C)(C)C1CCCO[C](S(C)(=O)=O)CC1,CC(C)(C)C1CCCO[C-](S(C)(=O)=O)CC1,165
[CH2]S(=O)(=O)C1CCC(C(C)(C)C)CCCO1,[CH2-]S(=O)(=O)C1CCC(C(C)(C)C)CCCO1,224
[CH2]S(=O)(=O)c1cccc(NCC(N)=O)c1,[CH2-]S(=O)(=O)c1cccc(NCC(N)=O)c1,241
CS(=O)(=O)c1cccc([N]CC(N)=O)c1,CS(=O)(=O)c1cccc([N-]CC(N)=O)c1,259
CS(=O)(=O)c1cccc(N[CH]C(N)=O)c1,CS(=O)(=O)c1cccc(N[CH-]C(N)=O)c1,160
CS(=O)(=O)c1cccc(NCC([NH])=O)c1,CS(=O)(=O)c1cccc(NCC([NH-])=O)c1,355